## Computed geometry (isolated molecules, Å, at the energy minimum)

25
C9H13NO2
H -2.1749 -2.9267 -0.7421
H -0.9955 -1.3155 -0.1271
C -0.3812 -0.9071 -0.9206
C 0.5806 0.7057 0.6779
C 0.4517 0.1126 -0.6327
H -3.9133 -2.2925 -2.3341
C -1.2709 -2.4929 -2.6362
H -1.8922 -4.3208 -1.7717
O 1.5178 2.2420 2.1822
H 1.3917 4.0596 4.0389
H 0.1394 -1.0054 -3.0038
H -4.1871 -3.8177 -1.8392
C 1.4315 1.7081 0.9151
C 2.3916 3.7116 3.7890
H 2.0826 2.1555 0.1796
C -0.4874 -1.4712 -2.2510
H 3.1111 4.5115 3.9177
N -3.5509 -3.2362 -2.3671
H 1.0725 0.5217 -1.4235
O 3.1284 3.6716 1.4975
C -2.2105 -3.2760 -1.7772
H 2.6283 2.8815 4.4511
C 2.4222 3.2452 2.3678
H -0.0296 0.3248 1.4874
H -1.2558 -2.7894 -3.6780
SMILES: CC(=O)O/C=C/C=C/C=C\CN

25
C9H13NO2
H -0.6885 -1.0299 0.0713
H 1.0301 2.4164 -0.1873
O -0.0739 -3.1277 -1.2186
H -0.2174 -5.7068 -0.7199
C 0.3601 -4.1377 -2.0253
H -1.4765 -5.1936 -1.8325
H -1.1102 4.7533 1.1566
C 0.4519 1.5229 0.0041
C -0.9697 2.7073 1.6745
H -1.1646 0.7015 1.1927
C 0.7837 0.4153 -0.6945
O 1.2387 -4.0125 -2.8321
H 0.3009 5.5035 2.8816
N -0.0479 4.5555 2.9226
H 1.6070 0.4865 -1.3956
H 0.6862 3.9882 3.3258
H 1.3706 -1.8811 -2.0535
C -0.4104 -5.3884 -1.7425
H -1.7758 2.6243 2.3939
C 0.1425 -0.8783 -0.6036
H -0.1059 -6.1624 -2.4368
C -0.6095 1.6083 0.9890
C 0.5580 -1.9105 -1.3435
H 0.4878 4.0741 0.8966
C -0.3671 4.0719 1.5771
SMILES: CC(=O)O/C=C/C=C\C=C/CN

25
C9H13NO2
H -1.8096 -3.6568 0.5883
H 0.1533 -4.7211 1.8414
H 0.6364 -3.1291 2.3908
N -1.0350 -3.9291 3.3405
H 3.3097 4.1835 -1.3111
O 0.5092 4.3097 -2.6427
O 1.1242 2.7994 -1.0779
C 2.3955 4.7653 -1.2166
C -0.6458 -1.9168 0.4602
H -0.5165 2.3226 -2.2679
H 0.2037 -1.3817 0.8703
H -1.7894 -4.5784 3.1580
C -0.0622 0.7937 -0.8298
C -0.2283 -3.7411 2.1321
C -1.3837 -1.3105 -0.6298
C 1.2415 3.9787 -1.7526
C -0.9583 -3.1109 0.9866
H 2.4817 5.6948 -1.7667
C -1.1263 -0.1142 -1.1990
H -1.7693 0.2120 -2.0080
H -2.2203 -1.8830 -1.0126
H -1.4706 -3.0517 3.5957
H 0.6203 0.5381 -0.0308
H 2.2391 4.9658 -0.1587
C 0.1005 1.9607 -1.4596
SMILES: CC(=O)O/C=C/C=C\C=C\CN

24
C6H11NO5S
H 0.0208 0.6746 -3.6114
O -0.2019 -0.8792 1.9588
H -1.0330 -0.4573 -2.7652
C -0.2856 1.0625 -1.5221
H 0.6551 1.6257 0.6441
H 1.5334 -1.8284 2.4430
C 1.1172 0.6426 -1.1279
H -1.6387 1.1638 -3.1637
H 1.8246 1.1075 -1.8186
O -0.9649 1.7268 -0.7693
H -2.4544 0.6829 1.1182
O 2.2714 0.8370 2.4910
O 3.2984 -0.4521 0.6131
O -0.9309 -1.3954 -0.1117
C 1.0961 -1.3086 1.5952
S 2.1647 0.1014 1.2775
C -2.4380 -0.3572 1.4447
H -3.2594 -0.8807 0.9665
H 1.0758 -1.9378 0.7104
C -0.7648 0.5958 -2.8617
H 1.2024 -0.4374 -1.2555
H -2.5248 -0.3924 2.5254
C -1.1448 -0.9444 0.9846
N 1.3811 1.0503 0.2346
SMILES: CC(=O)CNS(=O)(=O)COC(C)=O

25
C6H15BO2Si
H -3.4597 -0.0427 -0.5392
C 1.1164 -2.0537 0.8549
H -1.3075 -1.1817 -0.1616
B -2.4448 0.5776 -2.3907
H -2.6915 1.5323 -0.4579
H 2.0093 -2.5256 1.2683
C 1.3618 0.2793 2.8177
H -3.3904 0.7327 -4.0702
C 2.7563 0.4219 0.1157
C -1.3396 -0.0948 -0.1821
O -3.5822 0.6549 -3.1330
H 1.0312 -2.3629 -0.1877
H 2.8346 1.5082 0.1818
H 0.2547 -2.4474 1.3957
H 0.5010 -0.0890 3.3768
H -0.3519 1.6779 0.2497
H 3.6643 -0.0017 0.5479
Si 1.2386 -0.1971 1.0149
H 2.2631 -0.1330 3.2743
O -1.2411 0.5984 -3.0312
H 2.7326 0.1532 -0.9409
H 1.3957 1.3634 2.9355
C -2.5572 0.5056 -0.8127
H -0.5130 0.5345 -2.4066
C -0.2807 0.5896 0.2805
SMILES: C[Si](C)(C)/C=C/CB(O)O

25
C6H15BO2Si
H -0.7990 -0.8260 -2.0164
H -1.8375 -1.8483 -1.0258
C -0.0517 2.0677 0.6232
H -1.7717 -0.1137 -0.7335
Si 0.2257 -1.2898 0.2024
H 2.1296 2.0783 0.4081
H 0.4566 -3.7020 -0.3114
H 0.4951 1.6208 -1.8778
C 1.2753 1.4056 0.4199
H -0.9955 -0.6219 2.2703
H 0.3206 -1.7327 2.6366
C -0.4738 -1.5138 1.9220
H -1.1826 -2.3436 1.9424
B -0.6495 2.6604 -0.7196
H 1.9429 -3.0680 0.3925
H -1.9708 3.8251 -1.5152
H 1.5607 -2.7463 -1.2985
H 2.5184 -0.1896 0.0152
C 1.1305 -2.8443 -0.3006
O -1.6627 3.5655 -0.6443
H -0.7865 1.3590 1.0155
C -1.1719 -0.9832 -1.0034
O -0.2064 2.2743 -1.9493
C 1.4831 0.0980 0.1875
H 0.0211 2.8685 1.3604
SMILES: C[Si](C)(C)/C=C\CB(O)O